**Enthalpies of homolysis, calculated (isolated molecules, 298.15 K, ±1.9 kJ/mol)**

CCC#CCCC

bond: radicals formed, enthalpy of homolysis (kJ/mol)
- C-C: [CH2]C#CCC + [CH2]C, 324.8
- C-C: [CH3] + [CH2]C#CCCC, 327.3
- C-H: C[CH]C#CCCC + [H], 369.4
- C-H: CCC#C[CH]CC + [H], 372.8
- C-C: [CH2]CC#CCC + [CH3], 379.0
- C-H: C[CH]CC#CCC + [H], 417.0
- C-H: [CH2]CCC#CCC + [H], 425.3
- C-H: [CH2]CC#CCCC + [H], 427.9
- C-C: [CH2]C + [C]#CCCC, 517.2
- C-C: [C]#CCC + [CH2]CC, 520.0

[N-]=[N+]=NCC1CO1

- C-N: [N]=[N+]=[N-] + [CH2]C1CO1, 291.1
- C-C: [CH2]N=[N+]=[N-] + [CH]1CO1, 366.2
- C-H: [N-]=[N+]=N[CH]C1CO1 + [H], 375.2
- C-H: [N-]=[N+]=NC[C]1CO1 + [H], 428.9
- C-H: [N-]=[N+]=NCC1[CH]O1 + [H], 436.1

C=CCC(=O)CCl

- C-C: [CH2]C=C + O=[C]CCl, 287.8
- C-Cl: [CH2]C(=O)CC=C + [Cl], 317.7
- C-C: C=CC[C]=O + [CH2]Cl, 332.7
- C-H: C=C[CH]C(=O)CCl + [H], 335.0
- C-H: C=CCC(=O)[CH]Cl + [H], 374.7
- C-C: [CH]=C + [CH2]C(=O)CCl, 391.6
- C-H: C=[C]CC(=O)CCl + [H], 453.7
- C-H: [CH]=CCC(=O)CCl + [H], 467.4

CC(=O)OCOC(=O)Cc1ccccc1

- C-C: CC(=O)OCO[C]=O + [CH2]c1ccccc1, 345.0
- C-H: CC(=O)OCOC(=O)[CH]c1ccccc1 + [H], 358.1
- C-O: CC([O])=O + [CH2]OC(=O)Cc1ccccc1, 382.1
- C-O: [CH2]OC(C)=O + [O]C(=O)Cc1ccccc1, 382.6
- C-C: [CH3] + O=[C]OCOC(=O)Cc1ccccc1, 403.2
- C-O: CC(=O)OC[O] + O=[C]Cc1ccccc1, 409.8
- C-O: C[C]=O + [O]COC(=O)Cc1ccccc1, 410.2
- C-C: [CH2]C(=O)OCOC(C)=O + [c]1ccccc1, 417.6
- C-H: [CH2]C(=O)OCOC(=O)Cc1ccccc1 + [H], 418.8
- C-H: CC(=O)O[CH]OC(=O)Cc1ccccc1 + [H], 428.4
- C-H: CC(=O)OCOC(=O)Cc1c[c]ccc1 + [H], 471.9
- C-H: CC(=O)OCOC(=O)Cc1cc[c]cc1 + [H], 472.4
- C-H: CC(=O)OCOC(=O)Cc1[c]cccc1 + [H], 473.2

CSC1CCN(C(C)=O)C(=O)C1

- C-S: C[S] + CC(=O)N1CC[CH]CC1=O, 294.4
- C-S: [CH3] + CC(=O)N1CCC([S])CC1=O, 312.1
- C-C: CSC1CCN([C]=O)C(=O)C1 + [CH3], 371.3
- C-H: CS[C]1CCN(C(C)=O)C(=O)C1 + [H], 382.4
- C-H: CSC1[CH]C(=O)N(C(C)=O)CC1 + [H], 384.7
- C-H: [CH2]SC1CCN(C(C)=O)C(=O)C1 + [H], 392.7
- C-H: CSC1C[CH]N(C(C)=O)C(=O)C1 + [H], 393.8
- C-N: CSC1CC[N]C(=O)C1 + C[C]=O, 400.5
- C-H: [CH2]C(=O)N1CCC(SC)CC1=O + [H], 409.1
- C-H: CSC1[CH]CN(C(C)=O)C(=O)C1 + [H], 412.0

CC(=O)CC#CCS

- C-S: [CH2]C#CCC(C)=O + [SH], 258.5
- C-C: C[C]=O + [CH2]C#CCS, 298.4
- C-H: CC(=O)[CH]C#CCS + [H], 348.0
- C-H: CC(=O)CC#C[CH]S + [H], 351.8
- C-C: [CH3] + O=[C]CC#CCS, 359.5
- S-H: CC(=O)CC#CC[S] + [H], 366.4
- C-H: [CH2]C(=O)CC#CCS + [H], 400.9
- C-C: [C]#CCC(C)=O + [CH2]S, 490.6
- C-C: [CH2]C(C)=O + [C]#CCS, 496.2

C=Cc1c[nH]c(S)n1

- S-H: C=Cc1c[nH]c([S])n1 + [H], 316.0
- N-H: C=CC1=C[N]C(S)=N1 + [H], 350.4
- C-S: C=Cc1c[nH][c]n1 + [SH], 382.7
- C-H: C=[C]c1c[nH]c(S)n1 + [H], 447.3
- C-H: [CH]=Cc1c[nH]c(S)n1 + [H], 471.4
- C-H: C=Cc1[c][nH]c(S)n1 + [H], 500.7
- C-C: [CH]=C + Sc1n[c]c[nH]1, 516.1